Computed vibrations (gas phase, harmonic)

BrCC#CCCc1ccccc1, C11H11Br:

Harmonic vibrations (cm^-1): 15, 31, 41, 67, 119, 166, 208, 285, 331, 366, 377, 412, 492, 515, 586, 629, 633, 711, 725, 765, 776, 859, 882, 912, 945, 956, 987, 1005, 1019, 1028, 1050, 1103, 1168, 1174, 1175, 1191, 1200, 1233, 1243, 1247, 1329, 1351, 1368, 1377, 1481, 1482, 1488, 1495, 1534, 1632, 1654, 2315, 3044, 3050, 3088, 3103, 3105, 3164, 3166, 3176, 3186, 3195, 3206
Zero-point energy: 5.060 eV
Entropy at 298.15 K (vibrations below 60 cm^-1 counted as 60): 463.8 J/(mol K)
Rotational constants (GHz): 1.077, 0.348, 0.286

C#CCC#CCBr, C6H5Br:

Harmonic vibrations (cm^-1): 8, 76, 92, 204, 265, 307, 348, 414, 530, 640, 652, 661, 789, 880, 934, 952, 1178, 1182, 1246, 1251, 1348, 1468, 1480, 2187, 2325, 3050, 3087, 3107, 3168, 3468
Zero-point energy: 2.312 eV
Entropy at 298.15 K (vibrations below 60 cm^-1 counted as 60): 386.9 J/(mol K)
Rotational constants (GHz): 7.297, 0.480, 0.476

C(#CCCc1ccccc1)CCc1ccccc1, C18H18:

Harmonic vibrations (cm^-1): 21, 28, 46, 59, 66, 83, 114, 142, 164, 245, 261, 318, 329, 355, 370, 410, 412, 456, 491, 501, 517, 572, 592, 628, 629, 691, 709, 710, 760, 763, 775, 776, 858, 859, 893, 913, 932, 950, 952, 974, 986, 987, 1003, 1004, 1019, 1019, 1023, 1031, 1049, 1050, 1102, 1102, 1158, 1169, 1172, 1188, 1192, 1198, 1198, 1233, 1234, 1243, 1246, 1329, 1330, 1350, 1351, 1367, 1371, 1375, 1379, 1481, 1482, 1486, 1487, 1492, 1495, 1532, 1533, 1632, 1632, 1653, 1654, 2314, 3038, 3039, 3043, 3045, 3080, 3080, 3096, 3099, 3162, 3164, 3174, 3177, 3185, 3188, 3193, 3197, 3203, 3207
Zero-point energy: 8.308 eV
Entropy at 298.15 K (vibrations below 60 cm^-1 counted as 60): 539.7 J/(mol K)
Rotational constants (GHz): 0.573, 0.332, 0.269